**Computed electron affinities of radicals (gas phase, 298.15 K, ±0.5 kcal/mol)**

radical,anion,electron affinity (kcal/mol)
CC#C[CH]C(=O)OC,CC#C[CH-]C(=O)OC,41.1
C=CCOC(=O)[CH]c1ccc(OC)cc1,C=CCOC(=O)[CH-]c1ccc(OC)cc1,43.5